Bond lengths and angles, computed (gas phase, atoms numbered as in the SMILES, hydrogens last)

CC(=O)Cc1cc(C(C)=O)on1

bond	length (Å)
C1-C2	1.504
C2=O3	1.208
C2-C4	1.522
C4-C5	1.488
C5:C6	1.419
C6:C7	1.356
C7-C8	1.481
C8-C9	1.501
C8=O10	1.212
C7:O11	1.349
O11:N12	1.385
N12:C5	1.313

angle	value (degrees)
C1-C2-O3	122.6
C1-C2-C4	115.4
O3-C2-C4	122.0
C2-C4-C5	113.8
C4-C5-C6	129.6
C4-C5-N12	118.9
C6-C5-N12	111.6
C5-C6-C7	103.5
C6-C7-C8	131.7
C6-C7-O11	110.3
C8-C7-O11	118.1
C7-C8-C9	117.2
C7-C8-O10	119.1
C9-C8-O10	123.6

CC(=O)NCSCC(C)C

bond	length (Å)
C1-C2	1.509
C2=O3	1.218
C2-N4	1.364
N4-C5	1.439
C5-S6	1.811
S6-C7	1.809
C7-C8	1.526
C8-C9	1.522
C8-C10	1.524

angle	value (degrees)
C1-C2-O3	122.3
C1-C2-N4	115.0
O3-C2-N4	122.6
C2-N4-C5	121.8
N4-C5-S6	114.1
C5-S6-C7	99.6
S6-C7-C8	115.5
C7-C8-C9	111.3
C7-C8-C10	109.0
C9-C8-C10	111.3

CC(=O)c1ncc(C)cn1

bond	length (Å)
C1-C2	1.503
C2=O3	1.208
C2-C4	1.516
C4:N5	1.334
N5:C6	1.334
C6:C7	1.389
C7-C8	1.498
C7:C9	1.394
C9:N10	1.329
N10:C4	1.334

angle	value (degrees)
C1-C2-O3	122.8
C1-C2-C4	116.9
O3-C2-C4	120.3
C2-C4-N5	116.5
C2-C4-N10	117.1
N5-C4-N10	126.3
C4-N5-C6	116.3
N5-C6-C7	122.9
C6-C7-C8	122.5
C6-C7-C9	115.1
C8-C7-C9	122.3
C7-C9-N10	123.3
C9-N10-C4	116.0

COc1cc(CCO)cc(CNc2cccc3ccccc23)c1

bond	length (Å)
C1-O2	1.414
O2-C3	1.359
C3:C4	1.395
C4:C5	1.388
C5-C6	1.504
C6-C7	1.526
C7-O8	1.416
C5:C9	1.400
C9:C10	1.387
C10-C11	1.514
C11-N12	1.445
N12-C13	1.392
C13:C14	1.379
C14:C15	1.411
C15:C16	1.367
C16:C17	1.418
C17:C18	1.416
C18:C19	1.371
C19:C20	1.409
C20:C21	1.373
C21:C22	1.417
C10:C23	1.396
C23:C3	1.392
C22:C13	1.435
C22:C17	1.419

angle	value (degrees)
C1-O2-C3	117.0
O2-C3-C4	115.6
O2-C3-C23	124.2
C4-C3-C23	120.1
C3-C4-C5	120.4
C4-C5-C6	120.3
C4-C5-C9	119.3
C6-C5-C9	120.3
C5-C6-C7	111.4
C6-C7-O8	112.5
C5-C9-C10	120.4
C9-C10-C11	121.3
C9-C10-C23	120.2
C11-C10-C23	118.5

CN(C)[C@@H]1[C@@H](SB(O)O)C[C@@H]1Cl

bond	length (Å)
C1-N2	1.456
N2-C3	1.463
N2-C4	1.441
C4-C5	1.536
C5-S6	1.804
S6-B7	1.851
B7-O8	1.342
B7-O9	1.364
C5-C10	1.546
C10-C11	1.540
C11-Cl12	1.782
C11-C4	1.561

angle	value (degrees)
C1-N2-C3	110.9
C1-N2-C4	112.1
C3-N2-C4	118.4
N2-C4-C5	120.0
N2-C4-C11	128.2
C5-C4-C11	88.7
C4-C5-S6	119.9
C4-C5-C10	87.7
S6-C5-C10	115.5
C5-S6-B7	105.0
S6-B7-O8	125.6
S6-B7-O9	116.6
O8-B7-O9	117.8
C5-C10-C11	89.2

CN(C)[C@H]1[C@@H](SB(O)O)C[C@@H]1Cl

bond	length (Å)
C1-N2	1.462
N2-C3	1.461
N2-C4	1.447
C4-C5	1.561
C5-S6	1.815
S6-B7	1.846
B7-O8	1.362
B7-O9	1.346
C5-C10	1.551
C10-C11	1.534
C11-Cl12	1.777
C11-C4	1.533

angle	value (degrees)
C1-N2-C3	110.4
C1-N2-C4	110.4
C3-N2-C4	110.3
N2-C4-C5	120.4
N2-C4-C11	117.8
C5-C4-C11	88.4
C4-C5-S6	123.5
C4-C5-C10	87.8
S6-C5-C10	116.2
C5-S6-B7	109.4
S6-B7-O8	112.9
S6-B7-O9	125.6
O8-B7-O9	121.5
C5-C10-C11	88.7